## Conformers, computed (isolated molecules, atoms numbered as in the SMILES, hydrogens last, ±0.1 kcal/mol)

### FN1CCN(Br)CC1

conformer	shape	relative energy (kcal/mol)
1	F1 on N2 axial; Br6 on N5 equatorial	0.00
2	F1 on N2 equatorial; Br6 on N5 axial	0.49

### C#C[C@@H]1C=C[C@H](N)C=C1

conformer	shape	relative energy (kcal/mol)
1	C5-C6-N7-H15 173°	0.00
2	C5-C6-N7-H15 61°	2.54